Bond lengths and angles of C[Si](C)(C)NCc1nc(/N=N/c2ccccc2)n[nH]1 (calculated, isolated molecules, atoms numbered as in the SMILES, hydrogens last):

bond	length (Å)
C1-Si2	1.867
Si2-C3	1.861
Si2-C4	1.863
Si2-N5	1.734
N5-C6	1.453
C6-C7	1.496
C7:N8	1.316
N8:C9	1.362
C9-N10	1.403
N10=N11	1.252
N11-C12	1.423
C12:C13	1.397
C13:C14	1.386
C14:C15	1.395
C15:C16	1.389
C16:C17	1.390
C9:N18	1.326
N18:N19	1.346
N19:C7	1.344
C17:C12	1.391

angle	value (degrees)
C1-Si2-C3	110.4
C1-Si2-C4	108.6
C1-Si2-N5	112.3
C3-Si2-C4	111.8
C3-Si2-N5	106.2
C4-Si2-N5	107.6
Si2-N5-C6	122.6
N5-C6-C7	112.0
C6-C7-N8	127.4
C6-C7-N19	122.6
N8-C7-N19	110.0
C7-N8-C9	102.3
N8-C9-N10	127.3
N8-C9-N18	115.4